Bond dissociation enthalpy by substituent, calculated (gas phase, 298.15 K, ±0.5 kcal/mol)

substituent: molecule; product; bond dissociation enthalpy (kcal/mol)
carboxy: CP(C)CC(=O)C(O)C(=O)O; CP(C)C[C]=O + O=C(O)[CH]O; 69.8
silyl: CP(C)CC(=O)C(O)[SiH3]; CP(C)C[C]=O + O[CH][SiH3]; 78.4
acetamido: CC(=O)NC(O)C(=O)CP(C)C; CC(=O)N[CH]O + CP(C)C[C]=O; 78.6
chloromethyl: CP(C)CC(=O)C(O)CCl; CP(C)C[C]=O + O[CH]CCl; 79.0
propargyl: C#CCC(O)C(=O)CP(C)C; C#CC[CH]O + CP(C)C[C]=O; 81.2
isopropyl: CC(C)C(O)C(=O)CP(C)C; CC(C)[CH]O + CP(C)C[C]=O; 82.3
H: CP(C)CC(=O)CO; CP(C)C[C]=O + [CH2]O; 82.5

dimethylamino: Cc1ccc(N(C)C)cc1; Cc1c[c]c(N(C)C)cc1 + [H]; 111.0
methylthio: CSc1ccc(C)cc1; CSc1[c]cc(C)cc1 + [H]; 111.3
acetyl: CC(=O)c1ccc(C)cc1; CC(=O)c1[c]cc(C)cc1 + [H]; 111.6
isopropyl: Cc1ccc(C(C)C)cc1; Cc1c[c]c(C(C)C)cc1 + [H]; 111.8
cyclopropyl: Cc1ccc(C2CC2)cc1; Cc1c[c]c(C2CC2)cc1 + [H]; 111.9
ethyl: CCc1ccc(C)cc1; CCc1[c]cc(C)cc1 + [H]; 112.3
methoxy: COc1ccc(C)cc1; COc1[c]cc(C)cc1 + [H]; 112.4
2-hydroxyethyl: Cc1ccc(CCO)cc1; Cc1c[c]c(CCO)cc1 + [H]; 112.4
hydroxymethyl: Cc1ccc(CO)cc1; Cc1c[c]c(CO)cc1 + [H]; 112.7
vinyl: C=Cc1ccc(C)cc1; C=Cc1[c]cc(C)cc1 + [H]; 112.7
2-oxopropyl: CC(=O)Cc1ccc(C)cc1; CC(=O)Cc1[c]cc(C)cc1 + [H]; 113.0
azidocarbonyl: Cc1ccc(C(=O)N=[N+]=[N-])cc1; Cc1c[c]c(C(=O)N=[N+]=[N-])cc1 + [H]; 113.4
carboxy: Cc1ccc(C(=O)O)cc1; Cc1c[c]c(C(=O)O)cc1 + [H]; 113.7
ethynyl: C#Cc1ccc(C)cc1; C#Cc1[c]cc(C)cc1 + [H]; 113.8
chloro: Cc1ccc(Cl)cc1; Cc1c[c]c(Cl)cc1 + [H]; 114.3
cyano: Cc1ccc(C#N)cc1; Cc1c[c]c(C#N)cc1 + [H]; 114.3
formyl: Cc1ccc(C=O)cc1; Cc1c[c]c(C=O)cc1 + [H]; 114.7
carbamoyl: Cc1ccc(C(N)=O)cc1; Cc1c[c]c(C(N)=O)cc1 + [H]; 114.8
fluoro: Cc1ccc(F)cc1; Cc1c[c]c(F)cc1 + [H]; 115.0
sulfooxy: Cc1ccc(OS(=O)(=O)O)cc1; Cc1c[c]c(OS(=O)(=O)O)cc1 + [H]; 115.2

4-chlorophenyl: C[Si](C)(C)CC#Cc1ccc(Cl)cc1; C[Si](C)(C)[CH]C#Cc1ccc(Cl)cc1 + [H]; 85.6
hydroxy: C[Si](C)(C)CC#CO; C[Si](C)(C)[CH]C#CO + [H]; 87.7
formyl: C[Si](C)(C)CC#CC=O; C[Si](C)(C)[CH]C#CC=O + [H]; 88.0
methoxymethyl: COCC#CC[Si](C)(C)C; COCC#C[CH][Si](C)(C)C + [H]; 88.1
H: C#CC[Si](C)(C)C; C#C[CH][Si](C)(C)C + [H]; 88.7
methylsulfonyl: C[Si](C)(C)CC#CS(C)(=O)=O; C[Si](C)(C)[CH]C#CS(C)(=O)=O + [H]; 89.2
fluoro: C[Si](C)(C)CC#CF; C[Si](C)(C)[CH]C#CF + [H]; 89.6